# Computed enthalpies of homolysis of CSCC(C)C(=O)O (gas phase, 298.15 K, machine-learned potential, ±1.9 kJ/mol)

{"bond": "O-H", "radicals_formed": "CSCC(C)C([O])=O + hydrogen atom, [H]", "enthalpy_of_homolysis_kj_per_mol": 459.3}
{"bond": "C-O", "radicals_formed": "CSCC(C)[C]=O + hydroxyl radical, [OH]", "enthalpy_of_homolysis_kj_per_mol": 456.5}
{"bond": "C-H", "radicals_formed": "[CH2]C(CSC)C(=O)O + hydrogen atom, [H]", "enthalpy_of_homolysis_kj_per_mol": 428.2}
{"bond": "C-H", "radicals_formed": "[CH2]SCC(C)C(=O)O + hydrogen atom, [H]", "enthalpy_of_homolysis_kj_per_mol": 391.0}
{"bond": "C-H", "radicals_formed": "CS[CH]C(C)C(=O)O + hydrogen atom, [H]", "enthalpy_of_homolysis_kj_per_mol": 390.6}
{"bond": "C-C", "radicals_formed": "C[CH]CSC + O=[C]O", "enthalpy_of_homolysis_kj_per_mol": 374.6}
{"bond": "C-H", "radicals_formed": "CSC[C](C)C(=O)O + hydrogen atom, [H]", "enthalpy_of_homolysis_kj_per_mol": 372.9}
{"bond": "C-C", "radicals_formed": "CSC[CH]C(=O)O + methyl radical, [CH3]", "enthalpy_of_homolysis_kj_per_mol": 340.4}
{"bond": "C-C", "radicals_formed": "[CH2]SC + C[CH]C(=O)O", "enthalpy_of_homolysis_kj_per_mol": 309.6}
{"bond": "C-S", "radicals_formed": "methyl radical, [CH3] + CC(C[S])C(=O)O", "enthalpy_of_homolysis_kj_per_mol": 307.1}
{"bond": "C-S", "radicals_formed": "C[S] + [CH2]C(C)C(=O)O", "enthalpy_of_homolysis_kj_per_mol": 306.1}